Calculated conformers (isolated molecules, atoms numbered as in the SMILES, hydrogens last, ±0.1 kcal/mol):

CN[C@@H](OC)N1CCC[C@H]1C(F)(F)F

conformer: shape | energy above the lowest (kcal/mol)
1: C1-N2-C3-O4 178°; N2-C3-O4-C5 -70°; N2-C3-N6-C7 -58°; C9-C10-C11-F12 -67° | 0.00
2: C1-N2-C3-O4 69°; N2-C3-O4-C5 -162°; N2-C3-N6-C7 70°; C9-C10-C11-F12 -63° | 1.82
3: C1-N2-C3-O4 72°; N2-C3-O4-C5 -169°; N2-C3-N6-C7 81°; C9-C10-C11-F12 71° | 4.03
4: C1-N2-C3-O4 64°; N2-C3-O4-C5 -99°; N2-C3-N6-C7 54°; C9-C10-C11-F12 54° | 5.15

COc1cnc(C(=O)Nc2cnc3ccccc3n2)nc1C(C)=O

1: C1-O2-C3-C4 1°; N5-C6-C7-O8 -1°; C6-C7-N9-C10 -180°; C7-N9-C10-C11 -1°; N20-C21-C22-C23 -15° | 0.00
2: C1-O2-C3-C4 -94°; N5-C6-C7-O8 180°; C6-C7-N9-C10 -179°; C7-N9-C10-C11 0°; N20-C21-C22-C23 -26° | 0.55
3: C1-O2-C3-C4 90°; N5-C6-C7-O8 0°; C6-C7-N9-C10 179°; C7-N9-C10-C11 3°; N20-C21-C22-C23 31° | 1.46